## Calculated torsional profiles of Cc1ccc(-c2ccc[nH]2)cc1 (isolated molecules, the rest relaxed at each angle, atoms numbered as in the SMILES, hydrogens last, ±0.4 kJ/mol)

C4-C5-C6-C7 angle (degrees): torsional energy (kJ/mol)
0: 1.2
30: 0.0
60: 5.6
90: 11.7
120: 5.5
150: 0.0
180: 1.2
210: 0.0
240: 5.5
270: 11.7
300: 5.6
330: 0.0